Electron affinities of radicals (computed, isolated molecules, 298.15 K, from a machine-learned potential, ±0.02 eV)

radical: anion | electron affinity (eV)
- O=C(OCO)[C](O)Br: O=C(OCO)[C-](O)Br | 1.985